Conformers (calculated, gas phase, atoms numbered as in the SMILES, hydrogens last, ±0.1 kcal/mol):

**CN[C@H](c1nnnn1C(N)=O)[C@H](C)/N=N/[C@@H]1CO[C@H](/C=N/O)SC1**

{"conformer": "1", "shape": "C1-N2-C3-C4 -63°; N2-C3-C4-N5 112°; N7-N8-C9-N10 26°; N8-C9-N10-H30 17°; N2-C3-C12-C13 -69°; hydrogen bond N2-H···O11 2.17 Å", "energy_above_the_lowest_kcal_per_mol": 0.00}
{"conformer": "2", "shape": "C1-N2-C3-C4 -162°; N2-C3-C4-N5 131°; N7-N8-C9-N10 5°; N8-C9-N10-H30 165°; N2-C3-C12-C13 -162°; hydrogen bond N2-H···O11 1.98 Å; hydrogen bond N10-H···N21 1.99 Å", "energy_above_the_lowest_kcal_per_mol": 1.52}
{"conformer": "3", "shape": "C1-N2-C3-C4 -69°; N2-C3-C4-N5 -37°; N7-N8-C9-N10 -16°; N8-C9-N10-H30 174°; N2-C3-C12-C13 -73°; N15 on C16 equatorial; C20 on C19 axial", "energy_above_the_lowest_kcal_per_mol": 2.01}
{"conformer": "4", "shape": "C1-N2-C3-C4 53°; N2-C3-C4-N5 -106°; N7-N8-C9-N10 -6°; N8-C9-N10-H30 177°; N2-C3-C12-C13 -58°; hydrogen bond N2-H···O11 2.29 Å", "energy_above_the_lowest_kcal_per_mol": 3.68}
{"conformer": "5", "shape": "C1-N2-C3-C4 -64°; N2-C3-C4-N5 -35°; N7-N8-C9-N10 -6°; N8-C9-N10-H30 177°; N2-C3-C12-C13 -168°", "energy_above_the_lowest_kcal_per_mol": 6.18}

**CP(C)/C(=C\c1cccs1)C1CC1**

{"conformer": "1", "shape": "C1-P2-C4-C5 166°; C4-C5-C6-C7 179°; P2-C4-C11-C12 -84°", "energy_above_the_lowest_kcal_per_mol": 0.00}
{"conformer": "2", "shape": "C1-P2-C4-C5 65°; C4-C5-C6-C7 22°; P2-C4-C11-C12 -77°", "energy_above_the_lowest_kcal_per_mol": 0.48}
{"conformer": "3", "shape": "C1-P2-C4-C5 158°; C4-C5-C6-C7 39°; P2-C4-C11-C12 -76°", "energy_above_the_lowest_kcal_per_mol": 0.58}